# Conformers of C#C[C@@H]1[C@@H](NN)[C@H](S)[C@]1(F)COCOC(F)(F)F (computed, isolated molecules, atoms numbered as in the SMILES, hydrogens last, ±0.4 kJ/mol)

conformer: shape | relative energy (kJ/mol)
- 1: C3-C4-N5-N6 -79°; C4-N5-N6-H23 85°; C4-C7-S8-H26 -52°; C7-C9-C11-O12 -46°; C9-C11-O12-C13 -174° | 0.00
- 2: C3-C4-N5-N6 170°; C4-N5-N6-H23 81°; C4-C7-S8-H26 112°; C7-C9-C11-O12 -47°; C9-C11-O12-C13 155° | 8.55
- 3: C3-C4-N5-N6 172°; C4-N5-N6-H23 86°; C4-C7-S8-H26 -169°; C7-C9-C11-O12 76°; C9-C11-O12-C13 177° | 8.74
- 4: C3-C4-N5-N6 174°; C4-N5-N6-H23 88°; C4-C7-S8-H26 -47°; C7-C9-C11-O12 -49°; C9-C11-O12-C13 -155° | 10.49
- 5: C3-C4-N5-N6 -77°; C4-N5-N6-H23 -83°; C4-C7-S8-H26 -53°; C7-C9-C11-O12 -48°; C9-C11-O12-C13 -152° | 10.85